# Ladder cut from calcium oxide, Ca14O14, heated, 1.5 ps at each temperature, calculated

temperature (K),bonds left from before heating,pieces,outcome
300,100%,1,folds up
700,94%,1,folds up
1100,96%,1,folds up
1600,94%,1,folds up
2200,74%,1,rearranges


# Ladder cut from silicon, H58Si39, heated, 1.5 ps at each temperature

| temperature (K) | bonds left from before heating | pieces | outcome |
| --- | --- | --- | --- |
| 300 | 100% | 1 | holds its shape |
| 700 | 100% | 1 | holds its shape |
| 1100 | 100% | 1 | bends but holds |
| 1600 | 100% | 1 | bends but holds |
| 2200 | 100% | 1 | folds up |


# Ring cut from silver chloride, Ag34Cl34

Root-mean-square spreads of the atoms along three axes (Å): as cut 6.8 × 6.4 × 1.3, relaxed 4.5 × 4.4 × 1.6

Energy released: 31.2 eV, ±2%